## Calculated heats of reaction (gas phase, 298.15 K, ±0.5 to 1 kcal/mol)

reaction	type	heat of reaction (kcal/mol)	ΔG (kcal/mol)
CC(C)c1cocc1N(C)C + methane, C = propane, CCC + Cc1cocc1N(C)C	exchange of groups with methane	3.7	1.5
CC(C)c1cocc1N(C)C + chlorine, ClCl = CC(C)c1cocc1N(C)CCl + hydrogen chloride, Cl	chlorination of a saturated carbon	-32.8	-32.2
C=CC(=C)c1ccc(C#N)cc1 + chlorine, ClCl = C=CC(=C)c1ccc(C#N)c(Cl)c1 + hydrogen chloride, Cl	chlorination of the aromatic ring	-27.3	-26.6
C=CC(=C)c1ccc(C#N)cc1 + ethylene, C=C = N#Cc1ccc(C2=CCCCC2)cc1	Diels-Alder reaction with ethylene	-42.7	-28.6
COC(=O)c1cnc(Cl)cn1 + nitric acid, O[N+](=O)[O-] = COC(=O)c1ncc(Cl)nc1[N+](=O)[O-] + water, O	nitration of the aromatic ring with nitric acid	-19.9	-18.5
COC(=O)c1cnc(Cl)cn1 + chlorine, ClCl = COC(=O)c1ncc(Cl)nc1Cl + hydrogen chloride, Cl	chlorination of the aromatic ring	-24.8	-24.3
C=CCC(C)C(=O)O + water, O = CC(O)CC(C)C(=O)O	addition of water to the C=C bond	-13.4	-1.6
C=CCC(C)C(=O)O = C=CCCC + carbon dioxide, O=C=O	loss of carbon dioxide	-5.6	-16.3
COC(=O)CNS(=O)(=O)c1cccc(C(C)=O)c1 + methane, C = acetaldehyde, CC=O + COC(=O)CNS(=O)(=O)c1cccc(C)c1	exchange of groups with methane	9.7	6.6
COC(=O)CNS(=O)(=O)c1cccc(C(C)=O)c1 + hydroxylamine, NO = COC(=O)CNS(=O)(=O)c1cccc(C(C)=NO)c1 + water, O	oxime formation	-10.4	-8.5
C=C(C)CCCl + water, O = CC(C)(O)CCCl	addition of water to the C=C bond	-13.1	-0.9
C=C(C)CCCl + bromine, BrBr = CC(Br)(CBr)CCCl	addition of bromine to the C=C bond	-29.3	-17.4